Proton affinities, computed (gas phase, 298.15 K, from a machine-learned potential, ±2 kJ/mol)

CC(=O)Nc1nc(C(C)=O)cc(S(C)(=O)=O)n1

ion formed,atom,proton affinity (kJ/mol)
CC(=O)Nc1nc(S(C)(=O)=O)cc(C(C)=O)[nH+]1,N,921.9
CC(=O)Nc1nc(C(C)=O)cc(S(C)(=O)=O)[nH+]1,N,912.8
CC(=O)c1cc(S(C)(=O)=O)nc(NC(C)=[OH+])n1,O,896.4
CC(=O)Nc1nc(C(C)=[OH+])cc(S(C)(=O)=O)n1,O,847.8
CC(=O)Nc1nc(C(C)=O)cc(S(C)(=O)=[OH+])n1,O,839.0

CCc1cc(C(C)(C)C)on1

ion formed,atom,proton affinity (kJ/mol)
CCc1cc(C(C)(C)C)o[nH+]1,N,911.5

CC(=Cc1ccc(C#N)cc1)C(F)(F)F

ion formed,atom,proton affinity (kJ/mol)
CC(=Cc1ccc(C#[NH+])cc1)C(F)(F)F,N,806.7

COC(=O)C1CC(=O)N(C(C)(C)C)C1

ion formed,atom,proton affinity (kJ/mol)
COC(=O)C1CC(=[OH+])N(C(C)(C)C)C1,O,925.6
COC(=[OH+])C1CC(=O)N(C(C)(C)C)C1,O,858.1
C[OH+]C(=O)C1CC(=O)N(C(C)(C)C)C1,O,740.3

CSc1cncc(Br)c1

ion formed,atom,proton affinity (kJ/mol)
CSc1c[nH+]cc(Br)c1,N,922.5
C[SH+]c1cncc(Br)c1,S,802.2

C=C(N)COC=CN

ion formed,atom,proton affinity (kJ/mol)
C=C([NH3+])COC=CN,N,930.9
C=C(N)COC=C[NH3+],N,927.7

COCCCC(=O)OC

ion formed,atom,proton affinity (kJ/mol)
COCCCC(=[OH+])OC,O,914.6
COC(=O)CCC[OH+]C,O,909.8

OB(O)C1(Cl)COCC(OC(F)(F)F)C1

ion formed,atom,proton affinity (kJ/mol)
OB(O)C1(Cl)C[OH+]CC(OC(F)(F)F)C1,O,794.2
OB([OH2+])C1(Cl)COCC(OC(F)(F)F)C1,O,771.3
OB(O)C1(Cl)COCC([OH+]C(F)(F)F)C1,O,698.7

O=NOCC(=O)CBr

ion formed,atom,proton affinity (kJ/mol)
O=NOCC(=[OH+])CBr,O,803.0

O=C(O)CC(Br)CO

ion formed,atom,proton affinity (kJ/mol)
OCC(Br)CC(O)=[OH+],O,859.0

CC(=O)c1cccc2cc[nH]c12

ion formed,atom,proton affinity (kJ/mol)
CC(=[OH+])c1cccc2cc[nH]c12,O,878.1

O=C(O)C1CSCC(C#Cc2ncn[nH]2)C1

ion formed,atom,proton affinity (kJ/mol)
O=C(O)C1CSCC(C#Cc2[nH]nc[nH+]2)C1,N,943.0
O=C(O)C1CSCC(C#Cc2nc[nH+][nH]2)C1,N,903.4
O=C(O)C1C[SH+]CC(C#Cc2ncn[nH]2)C1,S,846.3